Calculated effects of one substituent (isolated molecules, 298.15 K, ±0.6 kcal/mol):

**Bond dissociation enthalpy**

substituent: molecule, product, bond dissociation enthalpy (kcal/mol)
methylsulfonyl: CS(=O)(=O)CCCCCBr, CS(=O)(=O)C[CH]CCCBr + [H], 97.3
hydroxymethyl: OCCCCCCBr, OCC[CH]CCCBr + [H], 97.5
tert-butyl: CC(C)(C)CCCCCBr, CC(C)(C)C[CH]CCCBr + [H], 97.8
aminomethyl: NCCCCCCBr, NCC[CH]CCCBr + [H], 97.9
H: CCCCCBr, C[CH]CCCBr + [H], 98.5
acetyl: CC(=O)CCCCCBr, CC(=O)C[CH]CCCBr + [H], 98.8
methoxy: COCCCCCBr, COC[CH]CCCBr + [H], 99.3
ethynyl: C#CCCCCCBr, C#CC[CH]CCCBr + [H], 99.5

**Hydration of the carbonyl group with O**

substituent: molecule, product, reaction enthalpy (kcal/mol)
nitro: O=C(CO[N+](=O)[O-])C[N+](=O)[O-], O=[N+]([O-])CC(O)(O)CO[N+](=O)[O-], -10.9
methylsulfonyl: CS(=O)(=O)CC(=O)CO[N+](=O)[O-], CS(=O)(=O)CC(O)(O)CO[N+](=O)[O-], -9.5
cyano: N#CCC(=O)CO[N+](=O)[O-], N#CCC(O)(O)CO[N+](=O)[O-], -9.5
hydroxy: O=C(CO)CO[N+](=O)[O-], O=[N+]([O-])OCC(O)(O)CO, -9.3
ethynyl: C#CCC(=O)CO[N+](=O)[O-], C#CCC(O)(O)CO[N+](=O)[O-], -8.5
methoxy: COCC(=O)CO[N+](=O)[O-], COCC(O)(O)CO[N+](=O)[O-], -8.0
benzyl: O=C(CCc1ccccc1)CO[N+](=O)[O-], O=[N+]([O-])OCC(O)(O)CCc1ccccc1, -7.7
H: CC(=O)CO[N+](=O)[O-], CC(O)(O)CO[N+](=O)[O-], -7.2